# Computed effects of one substituent (gas phase, 298.15 K, machine-learned potential, ±0.02 eV)

## Bond dissociation enthalpy

substituent,molecule,product,bond dissociation enthalpy (eV)
tert-butyl,CC(C)(C)c1cccnc1C(C)(C)C,CC(C)(C)c1cc[c]nc1C(C)(C)C + [H],4.582
isopropyl,CC(C)c1cccnc1C(C)(C)C,CC(C)c1cc[c]nc1C(C)(C)C + [H],4.607
dimethylamino,CN(C)c1cccnc1C(C)(C)C,CN(C)c1cc[c]nc1C(C)(C)C + [H],4.616
vinyl,C=Cc1cccnc1C(C)(C)C,C=Cc1cc[c]nc1C(C)(C)C + [H],4.622
ethynyl,C#Cc1cccnc1C(C)(C)C,C#Cc1cc[c]nc1C(C)(C)C + [H],4.629

## Deprotonation enthalpy

substituent,molecule,product,deprotonation enthalpy (eV)
hydroxy,COC(=O)CCCCCO,COC(=O)[CH-]CCCCO,15.659
hydroxymethyl,COC(=O)CCCCCCO,COC(=O)[CH-]CCCCCO,15.679
acetoxy,COC(=O)CCCCCOC(C)=O,COC(=O)[CH-]CCCCOC(C)=O,15.846
phenyl,COC(=O)CCCCCc1ccccc1,COC(=O)[CH-]CCCCc1ccccc1,15.929
amino,COC(=O)CCCCCN,COC(=O)[CH-]CCCCN,16.028

substituent,molecule,product,deprotonation enthalpy (eV)
2-hydroxyethyl,COC(O)(CCCO)N(C)C,COC([O-])(CCCO)N(C)C,15.019
nitro,COC(O)(C[N+](=O)[O-])N(C)C,COC([O-])(C[N+](=O)[O-])N(C)C,15.064
chloro,COC(O)(CCl)N(C)C,COC([O-])(CCl)N(C)C,15.303
vinyl,C=CCC(O)(OC)N(C)C,C=CCC([O-])(OC)N(C)C,15.511
H,COC(C)(O)N(C)C,COC(C)([O-])N(C)C,15.612